# Conformers (computed, isolated molecules, atoms numbered as in the SMILES, hydrogens last, machine-learned potential, ±0.1 kcal/mol)

## C/N=C(\CO)C(N)=O

conformer: shape, ΔE (kcal/mol)
- 1: N2-C3-C4-O5 126°; C3-C4-O5-H14 61°; N2-C3-C6-N7 -1°; C3-C6-N7-H15 0°; hydrogen bond O5-H···O8 2.01 Å, 0.00
- 2: N2-C3-C4-O5 -127°; C3-C4-O5-H14 -60°; N2-C3-C6-N7 1°; C3-C6-N7-H15 179°; hydrogen bond O5-H···O8 2.00 Å, 0.01
- 3: N2-C3-C4-O5 131°; C3-C4-O5-H14 58°; N2-C3-C6-N7 -3°; C3-C6-N7-H15 -180°; hydrogen bond O5-H···O8 1.98 Å, 0.05
- 4: N2-C3-C4-O5 59°; C3-C4-O5-H14 157°; N2-C3-C6-N7 1°; C3-C6-N7-H15 -2°, 3.15
- 5: N2-C3-C4-O5 65°; C3-C4-O5-H14 -69°; N2-C3-C6-N7 -6°; C3-C6-N7-H15 175°, 4.15

## C/N=C(\CO)C1CC1

- 1: N2-C3-C4-O5 -176°; C3-C4-O5-H14 60°; N2-C3-C6-C7 -3°, 0.00
- 2: N2-C3-C4-O5 172°; C3-C4-O5-H14 -63°; N2-C3-C6-C7 -59°, 0.02
- 3: N2-C3-C4-O5 -179°; C3-C4-O5-H14 -180°; N2-C3-C6-C7 -31°, 0.30
- 4: N2-C3-C4-O5 126°; C3-C4-O5-H14 -62°; N2-C3-C6-C7 -27°, 0.47
- 5: N2-C3-C4-O5 77°; C3-C4-O5-H14 -55°; N2-C3-C6-C7 -15°, 1.06

## C/N=C(\CO)[C@@H]1CO1

- 1: N2-C3-C4-O5 173°; C3-C4-O5-H14 47°; N2-C3-C6-C7 -138°; hydrogen bond O5-H···O8 1.97 Å, 0.00
- 2: N2-C3-C4-O5 84°; C3-C4-O5-H14 -59°; N2-C3-C6-C7 -146°, 1.00
- 3: N2-C3-C4-O5 -178°; C3-C4-O5-H14 -56°; N2-C3-C6-C7 -47°; hydrogen bond O5-H···O8 2.20 Å, 1.47
- 4: N2-C3-C4-O5 -92°; C3-C4-O5-H14 -168°; N2-C3-C6-C7 -35°, 4.51

## C/N=C(/CO)CC#N

- 1: N2-C3-C4-O5 0°; C3-C4-O5-H14 -1°; N2-C3-C6-C7 74°; hydrogen bond O5-H···N2 2.01 Å, 0.00
- 2: N2-C3-C4-O5 -134°; C3-C4-O5-H14 69°; N2-C3-C6-C7 76°, 2.40

## C/N=C(/CO)CC(=O)O

- 1: N2-C3-C4-O5 1°; C3-C4-O5-H15 -2°; N2-C3-C6-C7 -76°; C3-C6-C7-O8 106°; C6-C7-O9-H18 177°; hydrogen bond O5-H···N2 1.99 Å, 0.00
- 2: N2-C3-C4-O5 1°; C3-C4-O5-H15 -3°; N2-C3-C6-C7 70°; C3-C6-C7-O8 5°; C6-C7-O9-H18 -179°; hydrogen bond O5-H···N2 1.98 Å, 0.15
- 3: N2-C3-C4-O5 -140°; C3-C4-O5-H15 51°; N2-C3-C6-C7 86°; C3-C6-C7-O8 22°; C6-C7-O9-H18 -177°; hydrogen bond O5-H···O8 2.19 Å, 1.92
- 4: N2-C3-C4-O5 153°; C3-C4-O5-H15 77°; N2-C3-C6-C7 115°; C3-C6-C7-O8 70°; C6-C7-O9-H18 178°; hydrogen bond O5-H···O8 2.07 Å, 2.26
- 5: N2-C3-C4-O5 -144°; C3-C4-O5-H15 54°; N2-C3-C6-C7 76°; C3-C6-C7-O8 -138°; C6-C7-O9-H18 179°, 3.25

## C/N=C(\CO)CC(=O)O

- 1: N2-C3-C4-O5 -177°; C3-C4-O5-H15 -66°; N2-C3-C6-C7 -109°; C3-C6-C7-O8 -37°; C6-C7-O9-H18 178°; hydrogen bond O5-H···O8 1.97 Å, 0.00
- 2: N2-C3-C4-O5 -72°; C3-C4-O5-H15 -60°; N2-C3-C6-C7 118°; C3-C6-C7-O8 8°; C6-C7-O9-H18 -180°; hydrogen bond O5-H···O8 2.04 Å, 1.19
- 3: N2-C3-C4-O5 175°; C3-C4-O5-H15 69°; N2-C3-C6-C7 99°; C3-C6-C7-O8 -135°; C6-C7-O9-H18 180°, 2.56
- 4: N2-C3-C4-O5 -126°; C3-C4-O5-H15 70°; N2-C3-C6-C7 -106°; C3-C6-C7-O8 -6°; C6-C7-O9-H18 179°, 4.07